Effects of one substituent (computed, isolated molecules, 298.15 K, machine-learned potential, ±0.03 eV)

Bond dissociation enthalpy

| substituent | molecule | product | bond dissociation enthalpy (eV) |
| --- | --- | --- | --- |
| carbamoyl | NC(=O)c1cccc(OCCc2ccccc2)c1 | NC(=O)c1[c]ccc(OCCc2ccccc2)c1 + [H] | 4.881 |
| acetyl | CC(=O)c1cccc(OCCc2ccccc2)c1 | CC(=O)c1[c]ccc(OCCc2ccccc2)c1 + [H] | 4.888 |
| methyl | Cc1cccc(OCCc2ccccc2)c1 | Cc1[c]ccc(OCCc2ccccc2)c1 + [H] | 4.921 |
| ethyl | CCc1cccc(OCCc2ccccc2)c1 | CCc1[c]ccc(OCCc2ccccc2)c1 + [H] | 4.922 |
| methoxy | COc1cccc(OCCc2ccccc2)c1 | COc1[c]ccc(OCCc2ccccc2)c1 + [H] | 4.926 |
| mercapto | Sc1cccc(OCCc2ccccc2)c1 | Sc1[c]ccc(OCCc2ccccc2)c1 + [H] | 4.938 |
| hydroxymethyl | OCc1cccc(OCCc2ccccc2)c1 | OCc1[c]ccc(OCCc2ccccc2)c1 + [H] | 4.944 |
| formyl | O=Cc1cccc(OCCc2ccccc2)c1 | O=Cc1[c]ccc(OCCc2ccccc2)c1 + [H] | 4.961 |
| carboxy | O=C(O)c1cccc(OCCc2ccccc2)c1 | O=C(O)c1[c]ccc(OCCc2ccccc2)c1 + [H] | 4.977 |
| ethynyl | C#Cc1cccc(OCCc2ccccc2)c1 | C#Cc1[c]ccc(OCCc2ccccc2)c1 + [H] | 4.982 |
| chloro | Clc1cccc(OCCc2ccccc2)c1 | Clc1[c]ccc(OCCc2ccccc2)c1 + [H] | 5.006 |
| nitro | O=[N+]([O-])c1cccc(OCCc2ccccc2)c1 | O=[N+]([O-])c1[c]ccc(OCCc2ccccc2)c1 + [H] | 5.048 |

| substituent | molecule | product | bond dissociation enthalpy (eV) |
| --- | --- | --- | --- |
| ethyl | CCC(NC(=O)c1ccccc1)C(C)C | CCC(NC(=O)c1c[c]ccc1)C(C)C + [H] | 4.866 |
| dimethylamino | CC(C)C(NC(=O)c1ccccc1)N(C)C | CC(C)C(NC(=O)c1c[c]ccc1)N(C)C + [H] | 4.888 |
| vinyl | C=CC(NC(=O)c1ccccc1)C(C)C | C=CC(NC(=O)c1c[c]ccc1)C(C)C + [H] | 4.889 |
| cyclopropyl | CC(C)C(NC(=O)c1ccccc1)C1CC1 | CC(C)C(NC(=O)c1c[c]ccc1)C1CC1 + [H] | 4.889 |
| ethynyl | C#CC(NC(=O)c1ccccc1)C(C)C | C#CC(NC(=O)c1c[c]ccc1)C(C)C + [H] | 4.890 |
| methylthio | CSC(NC(=O)c1ccccc1)C(C)C | CSC(NC(=O)c1c[c]ccc1)C(C)C + [H] | 4.895 |
| acetoxy | CC(=O)OC(NC(=O)c1ccccc1)C(C)C | CC(=O)OC(NC(=O)c1c[c]ccc1)C(C)C + [H] | 4.896 |
| chloro | CC(C)C(Cl)NC(=O)c1ccccc1 | CC(C)C(Cl)NC(=O)c1c[c]ccc1 + [H] | 4.897 |
| carbamoyl | CC(C)C(NC(=O)c1ccccc1)C(N)=O | CC(C)C(NC(=O)c1c[c]ccc1)C(N)=O + [H] | 4.899 |
| cyano | CC(C)C(C#N)NC(=O)c1ccccc1 | CC(C)C(C#N)NC(=O)c1c[c]ccc1 + [H] | 4.903 |
| bromo | CC(C)C(Br)NC(=O)c1ccccc1 | CC(C)C(Br)NC(=O)c1c[c]ccc1 + [H] | 4.905 |
| aminomethyl | CC(C)C(CN)NC(=O)c1ccccc1 | CC(C)C(CN)NC(=O)c1c[c]ccc1 + [H] | 4.929 |

Deprotonation enthalpy

| substituent | molecule | product | deprotonation enthalpy (eV) |
| --- | --- | --- | --- |
| carbamoyl | NC(=O)CC(N)CCl | [NH-]C(CCl)CC(N)=O | 15.886 |
| methylsulfonyl | CS(=O)(=O)CC(N)CCl | CS(=O)(=O)CC([NH-])CCl | 15.930 |
| nitro | NC(CCl)C[N+](=O)[O-] | [NH-]C(CCl)C[N+](=O)[O-] | 16.050 |
| hydroxymethyl | NC(CCl)CCO | [NH-]C(CCl)CCO | 16.155 |
| formyl | NC(CCl)CC=O | [NH-]C(CCl)CC=O | 16.268 |
| chloro | NC(CCl)CCl | [NH-]C(CCl)CCl | 16.368 |
| benzyl | NC(CCl)CCc1ccccc1 | [NH-]C(CCl)CCc1ccccc1 | 16.381 |
| phenyl | NC(CCl)Cc1ccccc1 | [NH-]C(CCl)Cc1ccccc1 | 16.397 |
| vinyl | C=CCC(N)CCl | C=CCC([NH-])CCl | 16.531 |
| isopropyl | CC(C)CC(N)CCl | CC(C)CC([NH-])CCl | 16.540 |
| methoxy | COCC(N)CCl | COCC([NH-])CCl | 16.546 |
| ethyl | CCCC(N)CCl | CCCC([NH-])CCl | 16.551 |